Bonds broken and formed (computed, isolated molecules, 298.15 K, bond dissociation enthalpies in kcal/mol, ±0.5 kcal/mol)

COC1CC(C(C)=O)C(=O)O1 + water, O -> COC1CC(O)C(=O)O1 + acetaldehyde, CC=O: ΔH 18.4 kcal/mol
  broken: C-C in COC1CC(C(C)=O)C(=O)O1 78.7, O-H in water, O 118.6
  formed: C-O in COC1CC(O)C(=O)O1 89.8, C-H in acetaldehyde, CC=O 89.1

CC(C)(C)CNC(=O)CCN + hydrogen chloride, Cl -> NCCC(=O)Cl + CC(C)(C)CN: ΔH 17.6 kcal/mol
  broken: C-N in CC(C)(C)CNC(=O)CCN 98.2, Cl-H in hydrogen chloride, Cl 103.0
  formed: C-Cl in NCCC(=O)Cl 84.8, N-H in CC(C)(C)CN 98.8

C=C(C)C=C(C)O + water, O -> methanol, CO + C=CC=C(C)O: ΔH 17.4 kcal/mol
  broken: C-C in C=C(C)C=C(C)O 89.9, O-H in water, O 118.6
  formed: C-O in methanol, CO 91.8, C-H in C=CC=C(C)O 99.3